Conformers of C=C[C@@H](CF)O/C=C\CC(=O)O (computed, gas phase, atoms numbered as in the SMILES, hydrogens last, ±0.1 kcal/mol):

{"conformer": "1", "shape": "C1-C2-C3-C4 117°; C2-C3-C4-F5 -173°; C2-C3-O6-C7 72°; C3-O6-C7-C8 161°; C7-C8-C9-C10 -148°", "energy_above_the_lowest_kcal_per_mol": 0.00}
{"conformer": "2", "shape": "C1-C2-C3-C4 116°; C2-C3-C4-F5 -174°; C2-C3-O6-C7 73°; C3-O6-C7-C8 171°; C7-C8-C9-C10 -154°", "energy_above_the_lowest_kcal_per_mol": 0.00}
{"conformer": "3", "shape": "C1-C2-C3-C4 117°; C2-C3-C4-F5 -173°; C2-C3-O6-C7 72°; C3-O6-C7-C8 -170°; C7-C8-C9-C10 147°", "energy_above_the_lowest_kcal_per_mol": 0.01}
{"conformer": "4", "shape": "C1-C2-C3-C4 118°; C2-C3-C4-F5 53°; C2-C3-O6-C7 66°; C3-O6-C7-C8 -165°; C7-C8-C9-C10 145°", "energy_above_the_lowest_kcal_per_mol": 0.23}
{"conformer": "5", "shape": "C1-C2-C3-C4 118°; C2-C3-C4-F5 53°; C2-C3-O6-C7 68°; C3-O6-C7-C8 172°; C7-C8-C9-C10 -142°", "energy_above_the_lowest_kcal_per_mol": 0.30}